# Geometry and vibrations, calculated (gas phase, Å, at the energy minimum)

## C=C(C)[C@@H](F)CCC#N, C7H10FN

Frequencies (harmonic, cm-1): 38, 52, 104, 156, 175, 231, 272, 300, 365, 377, 430, 543, 561, 596, 743, 754, 849, 880, 943, 974, 1004, 1031, 1063, 1068, 1084, 1126, 1200, 1255, 1332, 1343, 1360, 1383, 1399, 1419, 1465, 1476, 1485, 1502, 1506, 1707, 2297, 3037, 3066, 3069, 3076, 3103, 3115, 3124, 3138, 3143, 3234
Zero-point energy: 98.6 kcal/mol
Entropy at 298.15 K (vibrations below 60 cm^-1 counted as 60): 410.8 J/(mol K)
Rotational constants (GHz): 2.305, 1.097, 0.964

19
C=C(C)[C@@H](F)CCC#N C7H10FN
C -0.463 -0.905 -0.599
C 0.254 -0.768 0.713
H -0.251 -1.316 -2.688
C -0.675 1.924 1.614
C -1.785 -0.734 -0.646
H -2.324 -0.789 -1.582
H 1.095 -0.406 -1.998
F 1.071 -1.883 0.909
C 0.374 -1.203 -1.806
N -1.510 2.017 2.408
H -0.471 -0.757 1.528
H -0.076 1.804 -0.369
H 1.064 2.612 0.701
H 1.647 0.444 1.770
H 0.942 -2.120 -1.657
H 1.925 0.391 0.034
H -2.356 -0.531 0.250
C 0.385 1.765 0.617
C 1.153 0.455 0.800

## C=C(C)[C@@H](F)CCC(=O)O, C7H11FO2

Frequencies (harmonic, cm-1): 54, 61, 85, 126, 174, 185, 220, 282, 343, 374, 439, 476, 516, 526, 616, 644, 673, 729, 798, 870, 922, 932, 951, 961, 1012, 1026, 1080, 1096, 1114, 1172, 1220, 1251, 1282, 1324, 1349, 1387, 1412, 1422, 1436, 1448, 1472, 1478, 1492, 1505, 1708, 1812, 3035, 3044, 3058, 3070, 3105, 3116, 3126, 3134, 3156, 3251, 3772
Zero-point energy: 109.1 kcal/mol
Entropy at 298.15 K (vibrations below 60 cm^-1 counted as 60): 428.1 J/(mol K)
Rotational constants (GHz): 1.692, 1.049, 0.909

21
C=C(C)[C@@H](F)CCC(=O)O C7H11FO2
C 0.876 1.129 -0.490
H -2.152 -2.680 0.078
H 1.373 -0.544 2.501
H -0.010 0.479 2.120
H -1.063 1.619 0.293
C 1.040 0.296 1.897
C 1.709 -1.152 -0.021
O -1.864 -2.125 -0.657
H 1.329 2.056 -0.130
H -2.261 0.396 -1.701
H 1.859 -1.318 -1.077
F 1.408 0.897 -1.757
H -0.724 -0.392 -1.972
H 1.964 -1.951 0.661
C 1.240 0.007 0.439
C -0.622 1.338 -0.663
C -1.327 0.107 -1.216
O -1.918 -0.629 1.005
H 1.608 1.180 2.194
C -1.711 -0.885 -0.154
H -0.754 2.173 -1.349

## C=C(C)C[C@@H](F)[N+](=O)[O-], C5H8FNO2

Frequencies (harmonic, cm-1): 40, 68, 81, 151, 211, 259, 320, 347, 415, 443, 505, 585, 667, 721, 774, 844, 896, 932, 944, 991, 1018, 1068, 1080, 1155, 1254, 1310, 1325, 1371, 1391, 1409, 1423, 1452, 1472, 1493, 1505, 1639, 1705, 3039, 3054, 3107, 3121, 3130, 3136, 3148, 3239
Zero-point energy: 83.2 kcal/mol
Entropy at 298.15 K (vibrations below 60 cm^-1 counted as 60): 400.5 J/(mol K)
Rotational constants (GHz): 2.156, 1.442, 1.187

17
C=C(C)C[C@@H](F)[N+](=O)[O-] C5H8FNO2
H 1.654 -1.561 -0.988
C -0.850 -0.297 1.386
H -0.873 1.658 -0.886
O -2.298 -0.947 -0.346
H 0.469 1.770 -2.031
C 1.296 -0.604 -1.344
H -0.916 -0.730 2.381
H 0.954 0.756 1.569
H 1.411 -0.387 -2.396
F -1.596 0.830 1.337
N -1.483 -1.319 0.469
O -1.064 -2.456 0.621
C 0.211 1.604 -0.988
H 0.631 2.416 -0.391
H 1.145 -0.956 1.182
C 0.728 0.277 -0.518
C 0.580 -0.057 0.943

## C=C(C)C[C@@H](F)[Si](C)(C)C, C8H17FSi

Frequencies (harmonic, cm-1): 52, 82, 91, 116, 146, 152, 159, 168, 185, 196, 207, 208, 215, 300, 308, 370, 419, 446, 579, 629, 660, 681, 704, 706, 737, 769, 773, 823, 862, 869, 878, 896, 913, 972, 995, 1054, 1070, 1080, 1215, 1276, 1285, 1287, 1294, 1313, 1331, 1384, 1420, 1448, 1458, 1461, 1463, 1467, 1470, 1472, 1480, 1488, 1502, 1700, 3005, 3020, 3027, 3028, 3031, 3038, 3073, 3106, 3107, 3109, 3111, 3115, 3118, 3130, 3131, 3138, 3226
Zero-point energy: 144.7 kcal/mol
Entropy at 298.15 K (vibrations below 60 cm^-1 counted as 60): 492.6 J/(mol K)
Rotational constants (GHz): 1.482, 0.823, 0.720

27
C=C(C)C[C@@H](F)[Si](C)(C)C C8H17FSi
H -1.937 1.514 -1.440
H -2.054 0.839 0.888
C -0.786 -1.256 2.726
H 1.924 1.097 -2.751
H -0.507 -1.273 -2.120
H 0.505 1.774 2.365
H -0.046 -1.695 3.398
C 1.188 1.428 -2.031
Si 0.039 -0.412 1.282
C 0.018 0.796 -1.896
H 1.432 2.295 -1.432
H 1.636 1.472 1.041
C -1.364 0.315 0.218
H 1.771 -2.132 0.989
C 1.042 -1.661 0.328
H -1.439 -2.056 2.377
H -0.660 2.202 -0.444
H -1.391 -0.559 3.306
F -2.110 -0.768 -0.311
C -1.010 1.277 -0.908
H -1.275 -0.209 -3.273
H 1.844 0.653 2.589
H 1.580 -1.202 -0.501
H 0.399 -2.447 -0.071
C -0.341 -0.392 -2.738
H 0.441 -0.609 -3.462
C 1.103 1.006 1.870